Heats of reaction, calculated (isolated molecules, 298.15 K, ±0.4 to 1 kcal/mol)

| reaction | ΔH (kcal/mol) |
| --- | --- |
| C=CC(C#CC)CC(C=C)c1cccs1 + hydrogen ([H][H]) → C=CC(C#CC)CC(CC)c1cccs1 | -29.2 |
| C=CC(C#CC)CC(C=C)c1cccs1 + hydrogen bromide (Br) → C=CC(C#CC)CC(c1cccs1)C(C)Br | -19.5 |
| C=CC(C#CC)CC(C=C)c1cccs1 + hydrogen bromide (Br) → C=CC(C#CC)CC(CCBr)c1cccs1 | -16.4 |
| C=CC(C#CC)CC(C=C)c1cccs1 + hydrogen chloride (Cl) → C=CC(C#CC)CC(CCCl)c1cccs1 | -15.1 |
| C=CC(C#CC)CC(C=C)c1cccs1 + nitric acid (O[N+](=O)[O-]) → C=CC(C#CC)CC(C=C)c1sccc1[N+](=O)[O-] + water (O) | -29.4 |
| C=CC(C#CC)CC(C=C)c1cccs1 + hydrogen ([H][H]) → C=CC(CC(C#CC)CC)c1cccs1 | -30.1 |
| C=CC(C#CC)CC(C=C)c1cccs1 + water (O) → C=CC(CC(C#CC)C(C)O)c1cccs1 | -13.7 |
| C=CC(C#CC)CC(C=C)c1cccs1 + bromine (BrBr) → C=CC(C#CC)CC(c1cccs1)C(Br)CBr | -30.6 |
| O=C(O)c1csnn1 → c1csnn1 + carbon dioxide (O=C=O) | -7.0 |
| O=C(O)c1csnn1 + chlorine (ClCl) → O=C(O)c1nnsc1Cl + hydrogen chloride (Cl) | -20.9 |
| O=C(O)c1csnn1 + methylamine (CN) → CNC(=O)c1csnn1 + water (O) | -11.6 |
| O=C(O)c1csnn1 + methane (C) → Cc1csnn1 + formic acid (O=CO) | 5.1 |
| O=C(O)c1csnn1 + nitric acid (O[N+](=O)[O-]) → O=C(O)c1nnsc1[N+](=O)[O-] + water (O) | -11.7 |
| O=C(O)c1csnn1 + methanol (CO) → COC(=O)c1csnn1 + water (O) | -4.7 |
| O=C(CS)c1cccc(O)c1 + chlorine (ClCl) → O=C(c1cccc(O)c1)C(S)Cl + hydrogen chloride (Cl) | -26.0 |
| O=C(CS)c1cccc(O)c1 + nitric acid (O[N+](=O)[O-]) → O=C(CS)c1cc(O)cc([N+](=O)[O-])c1 + water (O) | -29.1 |
| O=C(CS)c1cccc(O)c1 + methylamine (CN) → CN=C(CS)c1cccc(O)c1 + water (O) | -0.6 |
| O=C(CS)c1cccc(O)c1 + hydrogen cyanide (C#N) → N#CC(O)(CS)c1cccc(O)c1 | -10.9 |
| O=C(CS)c1cccc(O)c1 + methanol (CO) → COC(O)(CS)c1cccc(O)c1 | -9.4 |
| O=C(CS)c1cccc(O)c1 + chlorine (ClCl) → O=C(CS)c1ccc(Cl)c(O)c1 + hydrogen chloride (Cl) | -29.9 |
| O=C(CS)c1cccc(O)c1 + hydrogen ([H][H]) → Oc1cccc(C(O)CS)c1 | -14.7 |
| O=C(CS)c1cccc(O)c1 + hydroxylamine (NO) → ON=C(CS)c1cccc(O)c1 + water (O) | -10.8 |
| CC(C)(C)c1ccc2cccc(N)c2c1 + chlorine (ClCl) → CC(C)(C)c1cc(Cl)c2cccc(N)c2c1 + hydrogen chloride (Cl) | -29.6 |
| CC(C)(C)c1ccc2cccc(N)c2c1 + nitric acid (O[N+](=O)[O-]) → CC(C)(C)c1ccc2c([N+](=O)[O-])ccc(N)c2c1 + water (O) | -28.8 |
| CC(C)(C)c1ccc2cccc(N)c2c1 + chlorine (ClCl) → CC(C)(C)c1cc2c(N)cccc2cc1Cl + hydrogen chloride (Cl) | -25.8 |
| CC(C)(C)c1ccc2cccc(N)c2c1 + methane (C) → isobutane (CC(C)C) + Cc1ccc2cccc(N)c2c1 | 3.3 |
| CC(C)(C)c1ccc2cccc(N)c2c1 + nitric acid (O[N+](=O)[O-]) → CC(C)(C)c1ccc2cccc(N)c2c1[N+](=O)[O-] + water (O) | -19.2 |
| CC(C)(C)c1ccc2cccc(N)c2c1 + chlorine (ClCl) → CC(C)(CCl)c1ccc2cccc(N)c2c1 + hydrogen chloride (Cl) | -28.6 |
| FC(F)(F)OC=CP + hydrogen chloride (Cl) → FC(F)(F)OCC(P)Cl | -11.6 |
| FC(F)(F)OC=CP + hydrogen ([H][H]) → FC(F)(F)OCCP | -30.1 |
| FC(F)(F)OC=CP + bromine (BrBr) → FC(F)(F)OC(Br)C(P)Br | -23.1 |
| FC(F)(F)OC=CP + hydrogen chloride (Cl) → FC(F)(F)OC(Cl)CP | -14.5 |
| FC(F)(F)OC=CP + 1,3-butadiene (C=CC=C) → FC(F)(F)OC1CC=CCC1P | -41.1 |
| FC(F)(F)OC=CP + water (O) → OC(CP)OC(F)(F)F | -17.0 |
| FC(F)(F)OC=CP + hydrogen bromide (Br) → FC(F)(F)OCC(P)Br | -14.1 |
| FC(F)(F)OC=CP + water (O) → OC(P)COC(F)(F)F | -8.1 |
| CCC1CS1 + hydrogen peroxide (OO) → CCC1CS1=O + water (O) | -49.7 |
| CCC1CS1 + methane (C) → ethane (CC) + CC1CS1 | 3.3 |
| CCC1CS1 + chlorine (ClCl) → CC(Cl)C1CS1 + hydrogen chloride (Cl) | -31.5 |
| CCC1CS1 + chlorine (ClCl) → CCC1SC1Cl + hydrogen chloride (Cl) | -27.5 |
| N#CC1CC1=O + methane (C) → hydrogen cyanide (C#N) + CC1CC1=O | 5.7 |
| N#CC1CC1=O + hydroxylamine (NO) → N#CC1CC1=NO + water (O) | -12.1 |
| N#CC1CC1=O + water (O) → N#CC1CC1(O)O | -20.0 |
| N#CC1CC1=O + hydrogen cyanide (C#N) → N#CC1CC1(O)C#N | -26.4 |
| N#CC1CC1=O + chlorine (ClCl) → N#CC1C(=O)C1Cl + hydrogen chloride (Cl) | -22.7 |
| N#CC1CC1=O + hydrogen ([H][H]) → N#CC1CC1O | -32.9 |
| N#CC1CC1=O + methanol (CO) → COC1(O)CC1C#N | -25.0 |
| N#CC1CC1=O + methylamine (CN) → CN=C1CC1C#N + water (O) | -7.3 |
| CCc1ccc(N)cc1F + chlorine (ClCl) → Nc1ccc(CCCl)c(F)c1 + hydrogen chloride (Cl) | -29.1 |
| CCc1ccc(N)cc1F + chlorine (ClCl) → CC(Cl)c1ccc(N)cc1F + hydrogen chloride (Cl) | -29.8 |
| CCc1ccc(N)cc1F + chlorine (ClCl) → CCc1ccc(N)c(Cl)c1F + hydrogen chloride (Cl) | -28.0 |
| CCc1ccc(N)cc1F + nitric acid (O[N+](=O)[O-]) → CCc1c(F)cc(N)cc1[N+](=O)[O-] + water (O) | -27.8 |
| CCc1ccc(N)cc1F + nitric acid (O[N+](=O)[O-]) → CCc1ccc(N)c([N+](=O)[O-])c1F + water (O) | -25.2 |
| CCc1ccc(N)cc1F + chlorine (ClCl) → CCc1cc(Cl)c(N)cc1F + hydrogen chloride (Cl) | -30.1 |
| CCc1ccc(N)cc1F + methane (C) → ethane (CC) + Cc1ccc(N)cc1F | 2.5 |
| CSN1CCC(C2CC2)CC1=O + chlorine (ClCl) → CSN1CCC(C2CC2Cl)CC1=O + hydrogen chloride (Cl) | -28.1 |
| CSN1CCC(C2CC2)CC1=O + hydrogen ([H][H]) → CCCC1CCN(SC)C(=O)C1 | -35.4 |
| CSN1CCC(C2CC2)CC1=O + chlorine (ClCl) → CSN1C(=O)CC(C2CC2)CC1Cl + hydrogen chloride (Cl) | -32.1 |
| CSN1CCC(C2CC2)CC1=O + hydrogen ([H][H]) → CSN1CCC(C(C)C)CC1=O | -36.1 |
| CC1CCC(c2cccs2)CC1 + chlorine (ClCl) → CC1CCC(c2ccc(Cl)s2)CC1 + hydrogen chloride (Cl) | -25.6 |
| CC1CCC(c2cccs2)CC1 + chlorine (ClCl) → CC1CCC(c2cccs2)C(Cl)C1 + hydrogen chloride (Cl) | -31.5 |
| CC1CCC(c2cccs2)CC1 + nitric acid (O[N+](=O)[O-]) → CC1CCC(c2cc([N+](=O)[O-])cs2)CC1 + water (O) | -29.4 |
| CC1CCC(c2cccs2)CC1 + nitric acid (O[N+](=O)[O-]) → CC1CCC(c2sccc2[N+](=O)[O-])CC1 + water (O) | -29.6 |
| CC1CCC(c2cccs2)CC1 + chlorine (ClCl) → CC1CCC(c2cccs2)CC1Cl + hydrogen chloride (Cl) | -30.0 |
| CC1CCC(c2cccs2)CC1 + chlorine (ClCl) → CC1CCC(c2cc(Cl)cs2)CC1 + hydrogen chloride (Cl) | -28.0 |
| CP(C)CC(CO)S(C)(=O)=O + methane (C) → CCP(C)C + CS(=O)(=O)CCO | 5.3 |
| CP(C)CC(CO)S(C)(=O)=O + methane (C) → CC(CO)S(C)(=O)=O + CP(C)C | 1.8 |
| CP(C)CC(CO)S(C)(=O)=O → C=C(CP(C)C)S(C)(=O)=O + water (O) | 10.2 |
| CP(C)CC(CO)S(C)(=O)=O + chlorine (ClCl) → CP(C)CC(CO)S(=O)(=O)CCl + hydrogen chloride (Cl) | -22.1 |
| CP(C)CC(CO)S(C)(=O)=O → CP(C)CC(C=O)S(C)(=O)=O + hydrogen ([H][H]) | 20.4 |
| CP(C)CC(CO)S(C)(=O)=O + chlorine (ClCl) → CP(C)CC(C(O)Cl)S(C)(=O)=O + hydrogen chloride (Cl) | -32.1 |
| NC(=O)CC(=O)CC(N)=O + water (O) → NC(=O)CC(O)(O)CC(N)=O | -11.1 |
| NC(=O)CC(=O)CC(N)=O + water (O) → ammonia (N) + NC(=O)CC(=O)CC(=O)O | 3.4 |
| NC(=O)CC(=O)CC(N)=O + methane (C) → CCC(N)=O + NC(=O)CC=O | 10.3 |
| NC(=O)CC(=O)CC(N)=O + chlorine (ClCl) → NC(=O)CC(=O)C(Cl)C(N)=O + hydrogen chloride (Cl) | -24.3 |
| NC(=O)CC(=O)CC(N)=O + hydrogen ([H][H]) → NC(=O)CC(O)CC(N)=O | -18.9 |
| NC(=O)CC(=O)CC(N)=O + methylamine (CN) → CN=C(CC(N)=O)CC(N)=O + water (O) | -2.2 |
| NC(=O)CC(=O)CC(N)=O + hydroxylamine (NO) → NC(=O)CC(CC(N)=O)=NO + water (O) | -11.3 |
| NC(=O)CC(=O)CC(N)=O + methane (C) → CC(=O)CC(N)=O + acetamide (CC(N)=O) | 2.3 |